A distorted molecule, calculated positions (Å), relaxed positions (Å), forces (eV/Å, ±0.009) and work on the way back, half of force times distance (eV). Atoms in the order of the SMILES, hydrogens last

# C=C(/C=C\c1ccc(C#N)cc1)c1ccccc1

atom	x (Å)	y (Å)	z (Å)	x0 (Å)	y0 (Å)	z0 (Å)	Fx (eV/Å)	Fy (eV/Å)	Fz (eV/Å)	work (eV)
C1	0.243	-2.922	-2.242	0.197	-2.942	-2.287	-4.071	-1.540	-0.382	0.118
C2	-0.135	-1.807	-1.631	-0.211	-1.814	-1.677	-4.235	-1.002	-0.186	0.169
C3	-1.662	-1.606	-1.466	-1.655	-1.602	-1.483	1.295	-0.533	-0.807	0.010
C4	-2.321	-0.798	-0.644	-2.302	-0.822	-0.598	-0.093	1.229	1.835	0.027
C5	-1.750	0.020	0.492	-1.734	-0.024	0.498	1.075	-2.063	0.533	0.056
C6	-0.740	-0.497	1.373	-0.713	-0.515	1.316	-0.614	0.307	-1.720	0.038
C7	-0.158	0.316	2.350	-0.160	0.273	2.312	-0.006	-5.584	-2.287	0.164
C8	-0.668	1.485	2.474	-0.639	1.569	2.515	-0.185	7.641	2.803	0.376
C9	-0.051	2.371	3.504	-0.059	2.394	3.534	-0.731	-0.441	-0.383	-0.008
N10	0.354	3.055	4.349	0.410	3.062	4.356	0.046	-0.128	-0.237	0.000
C11	-1.660	2.084	1.699	-1.689	2.058	1.735	-1.175	0.325	0.646	0.024
C12	-2.244	1.277	0.763	-2.234	1.258	0.743	-0.903	0.704	-1.545	0.004
C13	0.757	-0.821	-1.211	0.780	-0.785	-1.277	1.793	4.715	-0.598	0.125
C14	0.584	0.640	-1.586	0.550	0.567	-1.540	-2.064	-3.148	0.814	0.169
C15	1.433	1.589	-1.159	1.478	1.529	-1.161	3.635	-7.599	2.517	0.307
C16	2.680	1.129	-0.475	2.649	1.154	-0.511	-3.225	4.073	-2.388	0.144
C17	2.886	-0.145	-0.371	2.893	-0.190	-0.254	3.013	-4.498	3.665	0.326
C18	1.934	-1.127	-0.604	1.964	-1.152	-0.636	-0.288	-2.738	-0.572	0.039
H19	-0.555	-3.679	-2.562	-0.514	-3.694	-2.599	1.194	1.206	0.565	0.005
H20	1.170	-3.139	-2.569	1.243	-3.122	-2.488	3.103	-0.464	-0.656	0.083
H21	-2.318	-2.145	-2.154	-2.278	-2.161	-2.172	0.575	-0.065	-0.019	0.012
H22	-3.410	-0.706	-0.735	-3.380	-0.767	-0.697	0.433	-0.142	-0.101	0.009
H23	-0.335	-1.467	1.149	-0.350	-1.521	1.166	-0.051	-0.287	0.201	0.010
H24	0.590	-0.084	2.956	0.639	-0.105	2.932	1.091	-0.275	0.885	0.019
H25	-2.103	3.072	1.957	-2.064	3.057	1.907	0.777	-0.855	-0.293	0.029
H26	-3.033	1.636	0.090	-3.041	1.640	0.132	0.209	0.093	0.489	0.010
H27	-0.403	0.866	-2.022	-0.364	0.863	-2.036	0.747	0.142	-0.080	0.015
H28	1.319	2.493	-1.384	1.284	2.571	-1.370	-1.011	7.353	-1.548	0.294
H29	3.389	1.848	-0.180	3.363	1.905	-0.203	0.710	0.727	0.385	0.007
H30	3.765	-0.524	0.278	3.798	-0.490	0.254	-1.073	0.819	-1.467	0.014
H31	2.106	-2.249	-0.398	2.143	-2.195	-0.412	0.028	2.029	-0.067	0.056

Sum of the work: 2.648 eV. Energy above the relaxed shape: 2.596 eV